Acidities of NCC1CC(=O)N(C2CC2)C1, calculated (isolated molecules, 298.15 K, machine-learned potential, ±2 kJ/mol)

| ion formed | atom | deprotonation enthalpy (kJ/mol) |
| --- | --- | --- |
| NCC1[CH-]C(=O)N(C2CC2)C1 | C | 1552 |
| [NH-]CC1CC(=O)N(C2CC2)C1 | N | 1614 |